## Geometry (computed, gas phase, Å, at the energy minimum)

### CC(=O)Nc1ccnc(N(Cc2nnoc2C(=O)O)C(C)=O)n1, C12H12N6O5

Rotational constants (GHz): 0.336, 0.236, 0.158

35
C12H12N6O5
C -3.1909 0.1496 1.6348
H -0.7036 -3.9546 1.1007
H 4.9144 -1.3116 -2.4264
H 1.3795 -3.4553 -0.2065
C 0.7054 -2.6823 0.1145
O 3.1697 -2.8027 -1.3228
H 2.0150 0.1225 -1.0779
C 3.9852 -0.7686 -2.2944
N -1.8283 0.2809 1.3037
C 1.3652 2.5343 -0.3728
O -0.4556 3.0719 -1.8667
H -1.9444 2.1949 2.0284
C 3.0493 -1.6053 -1.4621
C -1.1567 2.2708 0.0561
O -3.7636 1.0844 2.1513
N 0.1145 -0.3700 0.2366
C -0.4477 -2.9384 0.8304
H -0.2881 1.5832 1.8562
H -3.7407 -1.8768 2.0276
C -0.9781 -0.7523 0.9027
C -1.2695 1.6266 1.3952
N 2.0263 -0.8702 -0.8913
H 3.5323 -0.5982 -3.2710
H 4.1713 0.2027 -1.8403
C -3.9277 -1.1108 1.2811
N -1.8745 2.9287 -1.8823
N -1.3009 -1.9969 1.2419
O 1.6364 2.7913 0.9102
H -3.6180 -1.5101 0.3197
O 2.1928 2.1974 -1.1820
H 2.5811 2.6284 1.0365
N -2.2394 2.4623 -0.7769
C 0.9448 -1.3368 -0.1668
C -0.0737 2.6634 -0.6569
H -4.9819 -0.8525 1.2693

### F/C=C(/S)C1CC1, C5H7FS

Rotational constants (GHz): 2.498, 1.879, 1.179

14
C5H7FS
H 1.3417 0.2546 0.9342
C -0.2322 -0.9764 0.1437
C 0.4635 0.3172 0.3089
F 1.1243 -2.0608 1.6997
H 1.4446 1.8675 -0.9337
H 0.0004 1.0872 -1.7265
H -1.3900 1.5301 0.2746
S -1.6718 -1.1270 -0.8746
H 0.0229 2.3383 1.1063
H -0.3644 -3.0374 0.7268
H -1.0522 -1.0458 -2.0596
C 0.5205 1.3245 -0.8110
C 0.1129 -2.0748 0.8151
C -0.3200 1.6027 0.3959